# Calculated enthalpies of isomers (gas phase, 298.15 K)

## C10H10FNO2 (±0.03 eV)

isomer	enthalpy above the lowest of these (eV)
CC(=O)OC(=N)Cc1ccc(F)cc1	0.000
C=C(C)N(C(=O)O)c1ccc(F)cc1	0.067
C=CCN(C(=O)O)c1ccc(F)cc1	0.211
O=C(CF)CCC(=O)c1ccncc1	0.583
COC(=O)N1C[C@H]1c1ccc(F)cc1	1.047
N#Cc1ccc(COCOCF)cc1	1.067
CC(=O)O[C@H]1CN1c1ccc(F)cc1	1.074
O=N[C@H](C[C@H]1CO1)c1ccc(F)cc1	3.703

## C12H13ClF3NO (±0.03 eV)

isomer	enthalpy above the lowest of these (eV)
CC(=O)N[C@H](Cl)CCc1ccc(C(F)(F)F)cc1	0.000
CN(Cc1ccc(C(F)(F)F)cc1)C(=O)CCCl	0.498
CN(CCCl)C(=O)Cc1ccc(C(F)(F)F)cc1	0.500

## C5H10F2N2O (±0.009 eV)

isomer	enthalpy above the lowest of these (eV)
CO/C(CN)=N/CC(F)F	0.000
CO/C(CN)=N\CC(F)F	0.087

## C5H7N3OS2 (±0.02 eV)

isomer	enthalpy above the lowest of these (eV)
C[C@H](Sc1ncsn1)C(N)=O	0.000
S[C@H](O[C@@H]1CN1)c1cnns1	3.146